Calculated geometry (gas phase, Å, at the energy minimum)

26
C11H10N2O2S
O 0.20 2.82 0.54
C -0.95 -0.41 -1.39
N -1.32 -2.70 0.38
C -0.62 3.07 -1.49
C 2.20 -0.45 0.71
C 0.02 -0.80 -0.37
O 2.90 -2.00 2.41
C 0.82 -2.31 1.37
S 1.60 1.34 -1.22
H -0.52 -0.02 -2.31
H -1.81 -2.64 -0.49
C 1.22 -0.09 -0.21
C 0.32 2.42 -0.77
H -2.79 -0.74 -0.39
H -0.82 3.00 -2.54
H -2.90 -0.11 -2.12
H -1.12 4.12 1.46
H 3.66 -1.41 2.39
C -0.16 -1.94 0.45
C -0.83 3.69 0.52
C -2.29 -0.44 -1.29
H 0.68 -3.18 2.00
H 3.09 0.15 0.81
H -1.19 -3.66 0.68
C 1.99 -1.58 1.49
N -1.35 3.90 -0.64
SMILES: C=Cc1c(N)cc(O)cc1Sc1cnco1

25
C11H9N3O2
H -0.71 2.49 -1.74
H 2.98 -1.20 0.93
H 2.15 -3.43 1.35
H 3.36 -0.95 -1.32
C 1.19 -0.37 0.01
C 1.10 1.36 -1.67
C 1.97 -1.45 0.65
N -5.49 1.37 1.02
C 1.80 0.33 -1.05
C -0.13 -0.06 0.40
H 3.38 0.39 -2.32
O -1.71 -1.22 1.81
H 1.57 1.91 -2.47
H -2.86 -0.29 0.88
C 1.52 -2.69 0.87
C -0.18 1.67 -1.27
O -2.52 2.64 -0.28
C -0.60 -0.77 1.62
N -3.15 0.63 0.53
C -4.40 1.05 0.79
H 0.53 -3.00 0.56
C -2.22 1.50 0.01
N 3.09 0.01 -1.43
H 0.17 -0.90 2.39
C -0.84 0.97 -0.26
SMILES: C=Cc1c(N)ccc(C(=O)NC#N)c1C=O

34
C11H11BFN5O4S
H -1.19 -3.02 -0.97
H -3.53 1.13 0.12
N -0.19 2.22 0.92
H 0.92 -1.47 -0.23
H -2.79 2.10 1.24
N -3.20 1.19 1.07
C -1.13 -0.89 2.82
C -2.33 0.18 1.38
H 2.12 2.43 -4.18
O 2.20 -3.11 -0.14
C -1.75 -0.84 0.69
N 0.57 1.34 1.54
O -1.97 0.14 2.71
C 1.58 0.76 0.87
C 1.87 1.10 -0.45
F -0.64 -1.07 4.02
C -1.56 -2.12 -1.45
N 0.01 2.57 -0.33
H 2.70 0.66 -0.99
H -1.69 -2.14 -2.52
S 0.11 -2.94 1.49
C 1.43 -2.13 0.49
O 0.27 3.48 -2.96
C -0.95 -1.58 1.67
C -1.88 -1.03 -0.74
H -0.35 3.71 -2.25
H 1.62 -3.65 -0.68
N 2.37 -0.12 1.60
O 2.13 2.05 -3.30
C 1.03 2.03 -1.03
H 3.01 -2.00 1.99
H -2.28 -0.18 -1.28
C 2.34 -1.37 1.41
B 1.14 2.55 -2.51
SMILES: C=Cc1c(N)oc(F)c1S[C@H](O)/C=N\c1cc(B(O)O)nnn1

24
C9H9FN4O
H -2.74 -3.07 1.17
C 1.22 1.43 -0.75
H 2.82 0.62 0.42
C 1.01 -0.46 0.76
N 1.57 -1.33 1.73
H 2.76 2.76 -0.88
C 1.78 0.55 0.17
C -0.35 -0.66 0.46
H 1.41 3.13 -1.83
N -2.15 0.41 -0.97
H 3.16 -0.97 2.68
C -1.14 -1.69 1.13
H -0.86 -1.91 2.15
H -2.98 -0.08 -0.70
N 1.96 2.41 -1.39
F -3.18 1.91 -2.38
H 1.38 -2.30 1.49
C -0.13 1.26 -1.06
O 2.99 -1.25 1.78
C -0.87 0.24 -0.47
C -2.08 1.51 -1.78
H -2.47 -2.21 -0.44
N -0.93 2.05 -1.89
C -2.18 -2.34 0.59
SMILES: C=Cc1c(NO)cc(N)c2nc(F)[nH]c12

31
C12H16ClNO
H -1.84 -0.42 -3.47
C -0.00 0.45 -2.76
H 0.90 -1.45 1.89
C 1.52 0.34 0.79
N -2.80 -1.32 -1.15
H -1.33 -1.73 1.44
C 0.81 0.68 -1.67
C -0.78 -0.36 -0.23
O -3.70 -1.16 -2.24
H -2.37 1.15 1.36
H 2.46 1.86 1.99
H -3.84 -2.06 -2.54
C 1.73 1.81 1.18
H 2.09 2.42 0.36
C 1.14 -0.40 2.07
H 3.57 -0.21 1.16
C 0.49 0.23 -0.36
H 0.31 0.06 2.60
H 0.79 2.24 1.54
H 2.01 -0.38 2.73
H -2.74 -0.16 2.62
C -1.43 -0.72 1.07
C -1.60 -0.61 -1.35
H 2.68 -1.39 0.20
H 3.27 0.09 -0.55
C -1.20 -0.23 -2.62
H 0.31 0.81 -3.73
C 2.84 -0.33 0.35
C -2.23 0.13 1.72
Cl 2.22 1.64 -2.05
H -3.29 -0.98 -0.33
SMILES: C=Cc1c(NO)ccc(Cl)c1C(C)(C)C